Calculated bonds broken and formed (isolated molecules, 298.15 K, bond dissociation enthalpies in kJ/mol, machine-learned potential, ±2 kJ/mol)

CC(=O)CCOCCF + ClCl (chlorine) → FCCOCCl + CC(=O)CCl: ΔH -86 kJ/mol
  broken: C-C in CC(=O)CCOCCF 341, Cl-Cl in ClCl (chlorine) 242
  formed: C-Cl in FCCOCCl 350, C-Cl in CC(=O)CCl 319

FC(F)(F)CNCS + N (ammonia) → NNCC(F)(F)F + CS (methanethiol): ΔH 108 kJ/mol
  broken: N-C in FC(F)(F)CNCS 331, N-H in N (ammonia) 449
  formed: N-N in NNCC(F)(F)F 275, C-H in CS (methanethiol) 397